# Computed electron affinities of radicals (gas phase, 298.15 K, from a machine-learned potential, ±1.9 kJ/mol)

| radical | anion | electron affinity (kJ/mol) |
| --- | --- | --- |
| O=C[C](F)C=CC(=O)O | O=C[C-](F)C=CC(=O)O | 271.3 |
| [O]C(=O)C=CC(F)C=O | O=CC(F)C=CC(=O)[O-] | 389.9 |
| O=C[C](O)C=CO | O=C[C-](O)C=CO | 155.1 |
| [O]C=CC(O)C=O | O=CC(O)C=C[O-] | 232.8 |
| O=CC=C[C](Cl)C=O | O=CC=C[C-](Cl)C=O | 287.1 |
| O=C[CH]C=CC(F)F | O=C[CH-]C=CC(F)F | 239.3 |